Conformers, calculated (gas phase, atoms numbered as in the SMILES, hydrogens last, from a machine-learned potential, ±0.4 kJ/mol)

[SiH3]/C=C\C=C\Br:

conformer	shape	energy above the lowest (kJ/mol)
1	C2-C3-C4-C5 179°	0.0
2	C2-C3-C4-C5 41°	10.5

13
[SiH3]/C=C\C=C\Br conformer 1, 0.0 kJ/mol
Si -0.190 -1.661 -1.434
C 0.920 -1.075 -0.060
C 0.769 0.050 0.665
C -0.312 1.005 0.496
C -0.414 2.089 1.270
Br -1.800 3.338 1.086
H 0.557 -2.623 -2.266
H -1.391 -2.333 -0.897
H -0.632 -0.534 -2.279
H 1.773 -1.698 0.190
H 1.487 0.284 1.445
H -1.052 0.829 -0.274
H 0.284 2.329 2.058

13
[SiH3]/C=C\C=C\Br conformer 2, 10.5 kJ/mol
Si -0.119 -0.492 1.761
C 0.081 -1.386 0.139
C -0.050 -0.874 -1.098
C -0.265 0.537 -1.426
C 0.370 1.525 -0.795
Br 0.072 3.337 -1.194
H -0.545 -1.479 2.773
H 1.155 0.105 2.217
H -1.124 0.579 1.649
H 0.266 -2.454 0.193
H -0.015 -1.544 -1.952
H -0.943 0.774 -2.236
H 1.116 1.372 -0.031

[SiH3]/C=C/C=C/[C@@H]1CO1:

conformer	shape	energy above the lowest (kJ/mol)
1	C2-C3-C4-C5 -180°; C4-C5-C6-C7 -153°	0.0
2	C2-C3-C4-C5 180°; C4-C5-C6-C7 67°	2.2
3	C2-C3-C4-C5 28°; C4-C5-C6-C7 -152°	12.6
4	C2-C3-C4-C5 30°; C4-C5-C6-C7 68°	14.5
5	C2-C3-C4-C5 30°; C4-C5-C6-C7 -85°	25.8

18
[SiH3]/C=C/C=C/[C@@H]1CO1 conformer 1, 0.0 kJ/mol
Si 2.599 -1.973 2.251
C 1.552 -1.618 0.766
C 0.697 -0.580 0.711
C -0.142 -0.270 -0.432
C -0.986 0.771 -0.462
C -1.829 1.095 -1.619
C -2.260 2.472 -1.879
O -3.166 1.527 -1.316
H 2.320 -3.320 2.788
H 2.301 -0.961 3.284
H 4.035 -1.915 1.910
H 1.614 -2.259 -0.110
H 0.603 0.085 1.564
H -0.068 -0.925 -1.294
H -1.079 1.424 0.399
H -1.767 0.416 -2.463
H -1.941 3.257 -1.205
H -2.483 2.774 -2.894

18
[SiH3]/C=C/C=C/[C@@H]1CO1 conformer 2, 2.2 kJ/mol
Si 3.188 -1.948 0.989
C 1.460 -1.568 0.447
C 1.058 -0.327 0.114
C -0.288 0.006 -0.316
C -0.663 1.251 -0.641
C -2.034 1.606 -1.060
C -3.164 1.520 -0.125
O -2.975 0.539 -1.144
H 3.965 -0.692 0.991
H 3.203 -2.532 2.345
H 3.830 -2.916 0.076
H 0.721 -2.363 0.385
H 1.765 0.497 0.162
H -1.016 -0.795 -0.379
H 0.055 2.063 -0.602
H -2.114 2.328 -1.865
H -2.968 1.172 0.882
H -4.025 2.162 -0.261

18
[SiH3]/C=C/C=C/[C@@H]1CO1 conformer 3, 12.6 kJ/mol
Si 3.111 0.180 2.113
C 1.695 -0.098 0.953
C 1.178 0.885 0.194
C 0.056 0.740 -0.737
C -0.932 -0.154 -0.613
C -2.033 -0.265 -1.580
C -3.352 -0.757 -1.174
O -2.457 -1.602 -1.892
H 2.724 -0.132 3.504
H 4.255 -0.685 1.761
H 3.519 1.596 2.026
H 1.267 -1.092 0.854
H 1.623 1.874 0.241
H 0.026 1.433 -1.572
H -0.959 -0.839 0.227
H -1.980 0.392 -2.441
H -4.227 -0.440 -1.726
H -3.513 -1.035 -0.139

18
[SiH3]/C=C/C=C/[C@@H]1CO1 conformer 4, 14.5 kJ/mol
Si 2.869 -2.000 -1.301
C 1.402 -1.175 -0.532
C 1.022 0.071 -0.866
C -0.116 0.798 -0.299
C -0.580 0.623 0.944
C -1.755 1.340 1.481
C -3.107 1.084 0.966
O -2.396 2.269 0.612
H 3.880 -2.357 -0.284
H 3.468 -1.070 -2.279
H 2.473 -3.245 -1.990
H 0.801 -1.707 0.201
H 1.580 0.600 -1.632
H -0.596 1.544 -0.921
H -0.086 -0.063 1.623
H -1.675 1.682 2.507
H -3.220 0.367 0.163
H -3.964 1.239 1.608

[SiH3]/C=C/C=C/CCl:

conformer	shape	energy above the lowest (kJ/mol)
1	C2-C3-C4-C5 -179°; C4-C5-C6-Cl7 117°	0.0
2	C2-C3-C4-C5 -180°; C4-C5-C6-Cl7 0°	2.7
3	C2-C3-C4-C5 -32°; C4-C5-C6-Cl7 -119°	12.3
4	C2-C3-C4-C5 31°; C4-C5-C6-Cl7 -116°	12.4

16
[SiH3]/C=C/C=C/CCl conformer 1, 0.0 kJ/mol
Si -1.695 -0.726 2.878
C -1.372 -0.427 1.079
C -0.150 -0.141 0.594
C 0.133 0.102 -0.809
C 1.358 0.374 -1.278
C 1.642 0.601 -2.717
Cl 2.256 2.269 -2.986
H -2.658 0.260 3.410
H -0.417 -0.609 3.607
H -2.262 -2.072 3.092
H -2.191 -0.478 0.365
H 0.697 -0.080 1.271
H -0.706 0.056 -1.497
H 2.198 0.436 -0.596
H 0.748 0.493 -3.324
H 2.419 -0.059 -3.089

16
[SiH3]/C=C/C=C/CCl conformer 2, 2.7 kJ/mol
Si 1.251 3.078 -0.776
C 0.072 1.768 -0.210
C 0.383 0.460 -0.189
C -0.527 -0.585 0.251
C -0.189 -1.878 0.263
C -1.039 -3.025 0.695
Cl -2.669 -2.563 1.239
H 0.705 3.816 -1.932
H 2.522 2.433 -1.163
H 1.508 4.056 0.301
H -0.925 2.045 0.126
H 1.368 0.134 -0.515
H -1.513 -0.282 0.580
H 0.803 -2.169 -0.069
H -1.175 -3.731 -0.122
H -0.575 -3.556 1.523

16
[SiH3]/C=C/C=C/CCl conformer 3, 12.3 kJ/mol
Si 1.317 -0.044 2.995
C 0.359 -0.109 1.411
C 0.601 0.722 0.383
C -0.110 0.705 -0.899
C -0.599 -0.397 -1.478
C -1.314 -0.376 -2.779
Cl -2.997 -0.974 -2.582
H 1.956 -1.345 3.275
H 0.433 0.279 4.133
H 2.356 0.998 2.871
H -0.447 -0.830 1.296
H 1.365 1.486 0.489
H -0.214 1.655 -1.414
H -0.472 -1.364 -1.006
H -1.381 0.629 -3.185
H -0.853 -1.035 -3.509

16
[SiH3]/C=C/C=C/CCl conformer 4, 12.4 kJ/mol
Si 2.454 1.578 -1.502
C 0.910 0.937 -0.705
C 0.933 0.083 0.333
C -0.247 -0.485 0.989
C -1.404 -0.751 0.373
C -2.584 -1.301 1.085
Cl -2.989 -2.942 0.472
H 2.537 3.048 -1.382
H 2.480 1.240 -2.939
H 3.617 0.966 -0.830
H -0.062 1.262 -1.067
H 1.891 -0.218 0.747
H -0.152 -0.729 2.043
H -1.507 -0.586 -0.693
H -2.399 -1.400 2.151
H -3.476 -0.702 0.924

[SiH3]/C=C/C=C\CCl:

conformer	shape	energy above the lowest (kJ/mol)
1	C2-C3-C4-C5 -180°; C4-C5-C6-Cl7 -111°	0.0
2	C2-C3-C4-C5 -178°; C4-C5-C6-Cl7 -117°	0.0
3	C2-C3-C4-C5 42°; C4-C5-C6-Cl7 -103°	8.4
4	C2-C3-C4-C5 44°; C4-C5-C6-Cl7 129°	11.0

16
[SiH3]/C=C/C=C\CCl conformer 1, 0.0 kJ/mol
Si 0.977 -2.838 -0.880
C 1.057 -0.989 -0.971
C 0.281 -0.187 -0.217
C 0.325 1.264 -0.295
C -0.411 2.125 0.425
C -1.405 1.756 1.466
Cl -3.069 2.139 0.901
H 0.606 -3.411 -2.188
H 2.286 -3.402 -0.493
H -0.035 -3.211 0.128
H 1.747 -0.509 -1.660
H -0.421 -0.636 0.476
H 1.021 1.673 -1.019
H -0.298 3.186 0.242
H -1.263 2.337 2.373
H -1.398 0.702 1.713

16
[SiH3]/C=C/C=C\CCl conformer 2, 0.0 kJ/mol
Si 1.538 0.591 -2.664
C 0.043 -0.009 -1.748
C -0.037 -0.007 -0.404
C -1.201 -0.480 0.327
C -1.362 -0.482 1.660
C -0.380 0.021 2.655
Cl 0.182 -1.325 3.706
H 2.104 -0.481 -3.506
H 2.545 1.026 -1.676
H 1.192 1.724 -3.545
H -0.817 -0.383 -2.297
H 0.808 0.358 0.170
H -2.010 -0.869 -0.281
H -2.278 -0.884 2.074
H -0.831 0.747 3.325
H 0.506 0.453 2.204

16
[SiH3]/C=C/C=C\CCl conformer 3, 8.4 kJ/mol
Si 1.679 2.230 -0.466
C 0.526 0.911 0.138
C 0.947 -0.328 0.450
C 0.102 -1.419 0.946
C -1.125 -1.747 0.516
C -1.843 -1.095 -0.610
Cl -3.095 0.049 -0.002
H 3.044 1.669 -0.528
H 1.665 3.395 0.439
H 1.281 2.694 -1.811
H -0.527 1.140 0.279
H 2.006 -0.557 0.376
H 0.539 -2.036 1.724
H -1.639 -2.569 0.998
H -1.176 -0.516 -1.240
H -2.383 -1.821 -1.209

16
[SiH3]/C=C/C=C\CCl conformer 4, 11.0 kJ/mol
Si -1.150 2.244 1.367
C -0.606 0.575 0.771
C 0.673 0.166 0.831
C 1.185 -1.130 0.377
C 0.876 -1.756 -0.768
C -0.020 -1.230 -1.833
Cl 0.803 -1.344 -3.425
H -2.121 2.116 2.472
H -1.799 2.999 0.277
H 0.040 2.980 1.837
H -1.341 -0.124 0.379
H 1.412 0.824 1.280
H 1.914 -1.605 1.024
H 1.339 -2.712 -0.978
H -0.275 -0.187 -1.683
H -0.931 -1.816 -1.929

[SiH3]/C=C/C=C\Cl:

conformer	shape	energy above the lowest (kJ/mol)
1	C2-C3-C4-C5 -180°	0.0
2	C2-C3-C4-C5 -22°	15.5

13
[SiH3]/C=C/C=C\Cl conformer 1, 0.0 kJ/mol
Si -2.362 0.943 0.069
C -0.650 0.613 -0.559
C 0.232 -0.159 0.104
C 1.574 -0.426 -0.376
C 2.491 -1.184 0.235
Cl 2.221 -1.988 1.735
H -2.576 2.391 0.264
H -2.531 0.241 1.356
H -3.373 0.461 -0.892
H -0.324 1.050 -1.500
H -0.048 -0.616 1.047
H 1.869 0.025 -1.316
H 3.477 -1.351 -0.167

13
[SiH3]/C=C/C=C\Cl conformer 2, 15.5 kJ/mol
Si -0.130 -1.368 -2.047
C 0.030 -0.070 -0.734
C -0.337 -0.303 0.540
C -0.281 0.612 1.677
C 0.466 1.702 1.880
Cl 1.627 2.348 0.786
H -1.032 -0.917 -3.126
H -0.677 -2.593 -1.430
H 1.184 -1.666 -2.651
H 0.420 0.907 -0.990
H -0.754 -1.275 0.783
H -0.920 0.356 2.514
H 0.405 2.265 2.798

[SiH3]/C=C\C=C\Cl:

conformer	shape	energy above the lowest (kJ/mol)
1	C2-C3-C4-C5 178°	0.0
2	C2-C3-C4-C5 41°	10.9

13
[SiH3]/C=C\C=C\Cl conformer 1, 0.0 kJ/mol
Si -0.323 0.190 -2.167
C 0.782 -0.680 -0.948
C 0.729 -0.575 0.394
C -0.222 0.241 1.126
C -0.234 0.270 2.462
Cl -1.352 1.217 3.360
H -1.620 -0.504 -2.300
H 0.342 0.200 -3.483
H -0.587 1.580 -1.749
H 1.542 -1.341 -1.350
H 1.433 -1.137 1.002
H -0.941 0.836 0.578
H 0.452 -0.297 3.074

13
[SiH3]/C=C\C=C\Cl conformer 2, 10.9 kJ/mol
Si 0.692 1.657 0.347
C 0.435 0.085 1.311
C -0.281 -0.993 0.943
C -0.920 -1.199 -0.357
C -0.336 -0.868 -1.510
Cl -1.104 -1.086 -3.035
H 1.875 1.568 -0.536
H 0.926 2.752 1.309
H -0.488 1.964 -0.481
H 0.862 0.050 2.309
H -0.429 -1.794 1.660
H -1.894 -1.672 -0.379
H 0.663 -0.465 -1.580